Heart of single atoms of C and O, C10O10, computed

Start (Å):
O (-0.08, 1.45, -0.07); C (0.52, 2.84, -0.02); O (1.90, 3.48, -0.05); C (3.29, 3.39, 0.05); O (4.39, 2.52, 0.04); C (4.78, 1.09, -0.02); O (4.30, -0.20, -0.07); C (3.29, -1.30, -0.01); O (2.30, -2.35, -0.01); C (1.27, -3.14, -0.02); O (0.43, -4.44, 0.07); C (-1.26, -3.37, -0.08); O (-2.29, -2.22, 0.04); C (-3.29, -1.41, -0.08); O (-4.31, -0.32, 0.00); C (-4.62, 1.01, 0.08); O (-4.41, 2.53, -0.01); C (-3.28, 3.36, -0.01); O (-1.91, 3.50, 0.10); C (-0.63, 2.78, -0.03)

Relaxed: C5O5, CO2 (carbon dioxide), C2O and 2 CO
Energy released: 3071 kJ/mol, ±2%

Relaxed positions (Å):
O (-0.31, -0.79, -1.28); C (0.97, 0.74, -0.05); O (1.34, 1.94, 0.47); C (3.31, 4.87, 1.25); O (4.39, 4.69, 0.99); C (6.14, 1.72, 0.03); O (5.08, 1.49, 0.34); C (1.92, 0.68, 0.94); O (-0.41, -1.38, 1.77); C (-0.05, -2.43, 1.42); O (0.32, -3.47, 1.07); C (-2.62, -2.67, -0.29); O (-3.21, -1.95, -1.10); C (-3.82, -1.22, -1.95); O (-4.25, 0.82, 0.74); C (-3.63, 1.41, -0.06); O (-2.32, 1.10, -0.39); C (-1.84, 1.87, -1.40); O (-0.61, 1.46, -1.64); C (-0.03, 0.33, -0.99)

Heated to 2200 K, 1.5 ps at each temperature: 2 CO2 (carbon dioxide), C2O, 5 CO and C